## Proton affinities (calculated, gas phase, 298.15 K, from a machine-learned potential, ±0.5 kcal/mol)

### CC(=O)NC1CN1S(C)=O

{"ion_formed": "CC(=[OH+])NC1CN1S(C)=O", "atom": "O", "proton_affinity_kcal_per_mol": 216.3}

### CC(=O)NN1CC1

{"ion_formed": "CC(=[OH+])NN1CC1", "atom": "O", "proton_affinity_kcal_per_mol": 219.8}
{"ion_formed": "CC(=O)N[NH+]1CC1", "atom": "N", "proton_affinity_kcal_per_mol": 216.8}

### CC(=O)NN1CC1CO

{"ion_formed": "CC(=[OH+])NN1CC1CO", "atom": "O", "proton_affinity_kcal_per_mol": 223.1}
{"ion_formed": "CC(=O)N[NH+]1CC1CO", "atom": "N", "proton_affinity_kcal_per_mol": 221.1}

### CC(=O)NN1CC1N(C)C

{"ion_formed": "CC(=O)NN1CC1[NH+](C)C", "atom": "N", "proton_affinity_kcal_per_mol": 229.7}
{"ion_formed": "CC(=O)N[NH+]1CC1N(C)C", "atom": "N", "proton_affinity_kcal_per_mol": 223.7}
{"ion_formed": "CC(=[OH+])NN1CC1N(C)C", "atom": "O", "proton_affinity_kcal_per_mol": 221.6}